Calculated isomers (isolated molecules, 298.15 K):

C5H7F2NO (±0.8 kJ/mol):

isomer: enthalpy above the lowest of these (kJ/mol)
- CC(=O)[C@H]1N[C@H]1C(F)F: 0.0
- CC(=O)[C@H]1N[C@@H]1C(F)F: 3.9

C5H11NO (±0.7 kJ/mol):

- COC[C@H]1N[C@@H]1C: 0.0
- COC[C@H]1N[C@H]1C: 4.4

C16H27NO2 (±3 kJ/mol):

- C[C@]12CCCC[C@H]1CC[C@H](NC(=O)[C@H]1CCOC1)C2: 0.0
- C=CNC(=O)O[C@H]1CCC[C@H]1[C@H](C)[C@@H]1CCC[C@H]1C: 36.1
- COC(=O)N1[C@H]2C[C@H]([C@H](C)C3CCCCCC3)C[C@H]21: 129.3
- CC(C)[C@]12CCC[C@H]1N(C(=O)C1CCC1)CCCO2: 135.3
- CC[C@H](OCCCC1CCCC1)c1c[nH]c(OC)c1: 166.2
- C=C[C@H]1CCCN[C@]1(O)C(=O)C1(C(C)(C)C)CCC1: 192.4

C7H10O2 (±0.8 kJ/mol):

- C=CC/C=C/CC(=O)O: 0.0
- C=CC/C=C\CC(=O)O: 4.1